Enthalpies of homolysis (calculated, isolated molecules, 298.15 K, ±2 kJ/mol)

**CN(C)C1CSCS1**

bond  radicals formed         enthalpy of homolysis (kJ/mol)
C-H   [CH2]N(C)C1CSCS1 + [H]  391
C-H   CN(C)C1[CH]SCS1 + [H]   374
C-H   CN(C)[C]1CSCS1 + [H]    374
C-H   CN(C)C1CS[CH]S1 + [H]   361
C-N   [CH3] + C[N]C1CSCS1     327
C-N   C[N]C + [CH]1CSCS1      303

**OCC1(F)CCC(S)C1**

bond  radicals formed            enthalpy of homolysis (kJ/mol)
C-F   OC[C]1CCC(S)C1 + [F]       481
O-H   [O]CC1(F)CCC(S)C1 + [H]    445
C-H   OCC1(F)[CH]CC(S)C1 + [H]   410
C-H   OCC1(F)[CH]C(S)CC1 + [H]   408
C-H   OCC1(F)C[CH]C(S)C1 + [H]   403
C-O   [OH] + [CH2]C1(F)CCC(S)C1  401
C-H   O[CH]C1(F)CCC(S)C1 + [H]   400
C-H   OCC1(F)CC[C](S)C1 + [H]    382
C-C   [CH2]O + F[C]1CCC(S)C1     374
S-H   OCC1(F)CCC([S])C1 + [H]    367
C-S   OCC1(F)C[CH]CC1 + [SH]     301

**CC(=O)OC=CC=CC1CCC1**

bond  radicals formed                enthalpy of homolysis (kJ/mol)
C-C   [CH]=COC(C)=O + [CH]=CC1CCC1   500
C-H   CC(=O)O[C]=CC=CC1CCC1 + [H]    476
C-H   CC(=O)OC=CC=[C]C1CCC1 + [H]    458
C-H   CC(=O)OC=[C]C=CC1CCC1 + [H]    439
C-C   [CH]=CC=COC(C)=O + [CH]1CCC1   434
C-H   CC(=O)OC=C[C]=CC1CCC1 + [H]    429
C-O   CC([O])=O + [CH]=CC=CC1CCC1    426
C-H   CC(=O)OC=CC=CC1[CH]CC1 + [H]   422
C-H   CC(=O)OC=CC=CC1C[CH]C1 + [H]   421
C-H   [CH2]C(=O)OC=CC=CC1CCC1 + [H]  411
C-C   [CH3] + O=[C]OC=CC=CC1CCC1     401
C-H   CC(=O)OC=CC=C[C]1CCC1 + [H]    331
C-O   C[C]=O + [O]C=CC=CC1CCC1       275

**CC(=O)CC(C)(C)NC(C)=O**

bond  radicals formed                  enthalpy of homolysis (kJ/mol)
N-H   CC(=O)CC(C)(C)[N]C(C)=O + [H]    447
C-H   [CH2]C(C)(CC(C)=O)NC(C)=O + [H]  432
C-H   [CH2]C(=O)NC(C)(C)CC(C)=O + [H]  412
C-N   CC(=O)CC(C)(C)[NH] + C[C]=O      406
C-H   [CH2]C(=O)CC(C)(C)NC(C)=O + [H]  402
C-N   C[C](C)CC(C)=O + CC([NH])=O      397
C-H   CC(=O)[CH]C(C)(C)NC(C)=O + [H]   390
C-C   CC(=O)CC(C)(C)N[C]=O + [CH3]     368
C-C   C[C]=O + [CH2]C(C)(C)NC(C)=O     360
C-C   [CH3] + CC(=O)NC(C)(C)C[C]=O     354
C-C   C[C](CC(C)=O)NC(C)=O + [CH3]     351
C-C   [CH2]C(C)=O + C[C](C)NC(C)=O     335